**Calculated conformers (gas phase, atoms numbered as in the SMILES, hydrogens last, ±0.004 eV)**

N#C[C@H]1C[C@H](CCO)[C@H](/C=N\O)[C@@H]([C@@H](CO)CCO)[C@@H](CO)C1:

conformer	shape	ΔE (eV)
1	C4-C5-C6-C7 168°; C5-C6-C7-O8 96°; C6-C7-O8-H32 -64°; C5-C9-C10-N11 127°; C10-N11-O12-H35 -169°; hydrogen bond O8-H···O12 1.98 Å; hydrogen bond O16-H···O12 2.06 Å; hydrogen bond O19-H···O16 2.09 Å	0.000
2	C4-C5-C6-C7 177°; C5-C6-C7-O8 -64°; C6-C7-O8-H32 69°; C5-C9-C10-N11 149°; C10-N11-O12-H35 -178°; hydrogen bond O19-H···O16 1.96 Å	0.085
3	C4-C5-C6-C7 84°; C5-C6-C7-O8 65°; C6-C7-O8-H32 70°; C5-C9-C10-N11 155°; C10-N11-O12-H35 -178°; hydrogen bond O16-H···O22 2.06 Å	0.122
4	C4-C5-C6-C7 77°; C5-C6-C7-O8 -175°; C6-C7-O8-H32 -62°; C5-C9-C10-N11 106°; C10-N11-O12-H35 -180°; hydrogen bond O22-H···O16 1.90 Å	0.197
5	C4-C5-C6-C7 69°; C5-C6-C7-O8 60°; C6-C7-O8-H32 -105°; C5-C9-C10-N11 98°; C10-N11-O12-H35 178°	0.229

N#C[C@H]1C[C@H](CCO)[C@](F)(CC[C@@H]2NC[C@@H]3NCN[C@H]23)N1:

conformer	shape	ΔE (eV)
1	C4-C5-C6-C7 158°; C5-C6-C7-O8 -177°; C6-C7-O8-H30 61°; C5-C9-C11-C12 165°; C9-C11-C12-C13 71°; hydrogen bond N21-H···N14 1.92 Å	0.000
2	C4-C5-C6-C7 74°; C5-C6-C7-O8 63°; C6-C7-O8-H30 -179°; C5-C9-C11-C12 54°; C9-C11-C12-C13 69°	0.024
3	C4-C5-C6-C7 161°; C5-C6-C7-O8 162°; C6-C7-O8-H30 -82°; C5-C9-C11-C12 -75°; C9-C11-C12-C13 168°; hydrogen bond O8-H···N19 2.03 Å	0.030
4	C4-C5-C6-C7 74°; C5-C6-C7-O8 177°; C6-C7-O8-H30 64°; C5-C9-C11-C12 59°; C9-C11-C12-C13 -178°	0.046
5	C4-C5-C6-C7 71°; C5-C6-C7-O8 -178°; C6-C7-O8-H30 -63°; C5-C9-C11-C12 175°; C9-C11-C12-C13 178°	0.054

N#C[C@H]1C[C@H](CCO)[C@@](F)(CC[C@H]2NC[C@H]3NCN[C@@H]23)N1:

conformer	shape	ΔE (eV)
1	C4-C5-C6-C7 79°; C5-C6-C7-O8 -63°; C6-C7-O8-H30 -180°; C5-C9-C11-C12 57°; C9-C11-C12-C13 145°; hydrogen bond N21-H···N19 2.13 Å	0.000
2	C4-C5-C6-C7 147°; C5-C6-C7-O8 76°; C6-C7-O8-H30 -110°; C5-C9-C11-C12 86°; C9-C11-C12-C13 -56°; hydrogen bond O8-H···N19 1.89 Å	0.088
3	C4-C5-C6-C7 69°; C5-C6-C7-O8 -66°; C6-C7-O8-H30 -69°; C5-C9-C11-C12 52°; C9-C11-C12-C13 171°	0.181
4	C4-C5-C6-C7 163°; C5-C6-C7-O8 58°; C6-C7-O8-H30 41°; C5-C9-C11-C12 60°; C9-C11-C12-C13 -150°; hydrogen bond N19-H···O8 2.30 Å	0.225
5	C4-C5-C6-C7 -27°; C5-C6-C7-O8 -48°; C6-C7-O8-H30 -39°; C5-C9-C11-C12 -174°; C9-C11-C12-C13 -75°	0.269